Computed enthalpies of homolysis (isolated molecules, 298.15 K, from a machine-learned potential, ±2 kJ/mol)

**CC(C)COCC(N)=O**

bond: radicals formed, enthalpy of homolysis (kJ/mol)
- C-C: [CH3] + C[CH]COCC(N)=O, 375.4
- C-C: C[CH]C + [CH2]OCC(N)=O, 361.6
- C-O: [CH2]C(C)C + NC(=O)C[O], 361.8
- C-O: CC(C)C[O] + [CH2]C(N)=O, 347.7
- C-C: [CH2]OCC(C)C + N[C]=O, 355.2
- C-N: CC(C)COC[C]=O + [NH2], 422.0
- C-H: [CH2]C(C)COCC(N)=O + [H], 426.3
- C-H: C[C](C)COCC(N)=O + [H], 409.2
- C-H: CC(C)[CH]OCC(N)=O + [H], 402.7
- C-H: CC(C)CO[CH]C(N)=O + [H], 372.1
- N-H: CC(C)COCC([NH])=O + [H], 485.2

**CC(C)COCC1CC1**

- C-C: [CH3] + C[CH]COCC1CC1, 375.1
- C-C: C[CH]C + [CH2]OCC1CC1, 357.1
- C-O: [CH2]C(C)C + [O]CC1CC1, 359.2
- C-O: CC(C)C[O] + [CH2]C1CC1, 346.7
- C-C: [CH2]OCC(C)C + [CH]1CC1, 399.6
- C-H: [CH2]C(C)COCC1CC1 + [H], 425.5
- C-H: C[C](C)COCC1CC1 + [H], 407.8
- C-H: CC(C)[CH]OCC1CC1 + [H], 399.5
- C-H: CC(C)CO[CH]C1CC1 + [H], 390.5
- C-H: CC(C)COC[C]1CC1 + [H], 448.2
- C-H: CC(C)COCC1[CH]C1 + [H], 456.7

**CC(C)COCCN**

- C-C: [CH3] + C[CH]COCCN, 375.6
- C-C: C[CH]C + [CH2]OCCN, 358.4
- C-O: [CH2]C(C)C + NCC[O], 362.9
- C-O: CC(C)C[O] + [CH2]CN, 363.8
- C-C: [CH2]OCC(C)C + [CH2]N, 336.1
- C-N: [CH2]COCC(C)C + [NH2], 364.7
- C-H: [CH2]C(C)COCCN + [H], 426.6
- C-H: C[C](C)COCCN + [H], 410.2
- C-H: CC(C)[CH]OCCN + [H], 400.3
- C-H: CC(C)CO[CH]CN + [H], 399.4
- C-H: CC(C)COC[CH]N + [H], 385.6
- N-H: CC(C)COCC[NH] + [H], 420.7

**CC(C)COCCO**

- C-C: [CH3] + C[CH]COCCO, 374.9
- C-C: C[CH]C + [CH2]OCCO, 359.3
- C-O: [CH2]C(C)C + [O]CCO, 364.6
- C-O: CC(C)C[O] + [CH2]CO, 365.6
- C-C: [CH2]OCC(C)C + [CH2]O, 356.2
- C-O: [CH2]COCC(C)C + [OH], 402.6
- C-H: [CH2]C(C)COCCO + [H], 426.2
- C-H: C[C](C)COCCO + [H], 409.3
- C-H: CC(C)[CH]OCCO + [H], 400.8
- C-H: CC(C)CO[CH]CO + [H], 401.6
- C-H: CC(C)COC[CH]O + [H], 398.0
- O-H: CC(C)COCC[O] + [H], 446.8

**CC(C)COCN**

- C-C: [CH3] + C[CH]COCN, 375.1
- C-C: C[CH]C + [CH2]OCN, 355.6
- C-O: [CH2]C(C)C + NC[O], 359.4
- C-O: CC(C)C[O] + [CH2]N, 349.8
- C-N: [CH2]OCC(C)C + [NH2], 367.4
- C-H: [CH2]C(C)COCN + [H], 426.3
- C-H: C[C](C)COCN + [H], 409.6
- C-H: CC(C)[CH]OCN + [H], 398.2
- C-H: CC(C)CO[CH]N + [H], 398.0
- N-H: CC(C)COC[NH] + [H], 428.0

**CC(C)COCN(C)C**

- C-C: [CH3] + C[CH]COCN(C)C, 374.3
- C-C: C[CH]C + [CH2]OCN(C)C, 356.5
- C-O: [CH2]C(C)C + CN(C)C[O], 359.3
- C-O: CC(C)C[O] + [CH2]N(C)C, 340.3
- C-N: [CH2]OCC(C)C + C[N]C, 336.2
- C-N: C[N]COCC(C)C + [CH3], 336.4
- C-H: [CH2]C(C)COCN(C)C + [H], 425.8
- C-H: C[C](C)COCN(C)C + [H], 408.5
- C-H: CC(C)[CH]OCN(C)C + [H], 398.0
- C-H: CC(C)CO[CH]N(C)C + [H], 395.8
- C-H: [CH2]N(C)COCC(C)C + [H], 392.1